Enthalpies of homolysis (calculated, isolated molecules, 298.15 K, some bonds left out, from a machine-learned potential, ±2 kJ/mol)

**O=C(Nc1ccc2cccnc2c1)c1ncc2c(n1)CCCC2**

| bond | radicals formed | enthalpy of homolysis (kJ/mol) |
| --- | --- | --- |
| C-H | O=C(Nc1ccc2cccnc2c1)c1ncc2c(n1)CCC[CH]2 + [H] | 359.2 |
| C-H | O=C(Nc1ccc2cccnc2c1)c1ncc2c(n1)[CH]CCC2 + [H] | 365.8 |
| C-C | O=[C]Nc1ccc2cccnc2c1 + [c]1ncc2c(n1)CCCC2 | 412.2 |
| C-H | O=C(Nc1ccc2cccnc2c1)c1ncc2c(n1)C[CH]CC2 + [H] | 413.4 |
| C-H | O=C(Nc1ccc2cccnc2c1)c1ncc2c(n1)CC[CH]C2 + [H] | 415.2 |
| N-H | O=C([N]c1ccc2cccnc2c1)c1ncc2c(n1)CCCC2 + [H] | 424.1 |
| C-H | O=C(Nc1ccc2cc[c]nc2c1)c1ncc2c(n1)CCCC2 + [H] | 443.3 |
| C-H | O=C(Nc1ccc2cccnc2c1)c1n[c]c2c(n1)CCCC2 + [H] | 445.3 |
| C-H | O=C(Nc1ccc2[c]ccnc2c1)c1ncc2c(n1)CCCC2 + [H] | 470.1 |
| C-H | O=C(Nc1c[c]c2cccnc2c1)c1ncc2c(n1)CCCC2 + [H] | 472.0 |
| C-H | O=C(Nc1ccc2c[c]cnc2c1)c1ncc2c(n1)CCCC2 + [H] | 474.5 |
| C-H | O=C(Nc1[c]cc2cccnc2c1)c1ncc2c(n1)CCCC2 + [H] | 476.7 |
| C-N | [NH]C(=O)c1ncc2c(n1)CCCC2 + [c]1ccc2cccnc2c1 | 481.8 |
| C-H | O=C(Nc1[c]c2ncccc2cc1)c1ncc2c(n1)CCCC2 + [H] | 484.3 |

**CN(C)c1cc(Br)ccn1**

| bond | radicals formed | enthalpy of homolysis (kJ/mol) |
| --- | --- | --- |
| C-N | [CH3] + C[N]c1cc(Br)ccn1 | 314.3 |
| C-Br | CN(C)c1c[c]ccn1 + [Br] | 341.5 |
| C-H | [CH2]N(C)c1cc(Br)ccn1 + [H] | 380.0 |
| C-N | C[N]C + Brc1c[c]ncc1 | 405.6 |
| C-H | CN(C)c1cc(Br)c[c]n1 + [H] | 446.2 |
| C-H | CN(C)c1[c]c(Br)ccn1 + [H] | 470.1 |
| C-H | CN(C)c1cc(Br)[c]cn1 + [H] | 485.2 |

**COC(=O)C=CCF**

| bond | radicals formed | enthalpy of homolysis (kJ/mol) |
| --- | --- | --- |
| C-H | COC(=O)C=C[CH]F + [H] | 343.7 |
| C-O | [CH3] + [O]C(=O)C=CCF | 369.0 |
| C-F | [CH2]C=CC(=O)OC + [F] | 398.4 |
| C-H | [CH2]OC(=O)C=CCF + [H] | 414.5 |
| C-O | C[O] + O=[C]C=CCF | 419.6 |
| C-C | [CH]=CC(=O)OC + [CH2]F | 435.5 |
| C-C | CO[C]=O + [CH]=CCF | 446.2 |
| C-H | COC(=O)C=[C]CF + [H] | 465.4 |
| C-H | COC(=O)[C]=CCF + [H] | 475.0 |